Bond dissociation enthalpies, calculated (gas phase, 298.15 K, machine-learned potential, ±0.5 kcal/mol):

**C=CC(COC)NC=CCN**

| bond | radicals formed | bond dissociation enthalpy (kcal/mol) |
| --- | --- | --- |
| C-C | [CH]=C + COC[CH]NC=CCN | 90.9 |
| C-C | C=C[CH]NC=CCN + [CH2]OC | 62.6 |
| C-O | [CH2]C(C=C)NC=CCN + C[O] | 86.5 |
| C-O | C=CC(C[O])NC=CCN + [CH3] | 83.8 |
| C-N | C=C[CH]COC + [NH]C=CCN | 58.3 |
| C-N | C=CC([NH])COC + [CH]=CCN | 100.4 |
| C-C | [CH]=CNC(C=C)COC + [CH2]N | 94.9 |
| C-N | [CH2]C=CNC(C=C)COC + [NH2] | 68.1 |
| C-H | [CH]=CC(COC)NC=CCN + [H] | 110.9 |
| C-H | C=[C]C(COC)NC=CCN + [H] | 109.5 |
| C-H | C=C[C](COC)NC=CCN + [H] | 80.4 |
| C-H | C=CC([CH]OC)NC=CCN + [H] | 96.6 |
| C-H | [CH2]OCC(C=C)NC=CCN + [H] | 96.4 |
| N-H | C=CC(COC)[N]C=CCN + [H] | 86.5 |
| C-H | C=CC(COC)N[C]=CCN + [H] | 107.9 |
| C-H | C=CC(COC)NC=[C]CN + [H] | 111.5 |
| C-H | C=CC(COC)NC=C[CH]N + [H] | 79.9 |
| N-H | C=CC(COC)NC=CC[NH] + [H] | 100.9 |

**N#Cc1ccc(N2CC2)cc1**

| bond | radicals formed | bond dissociation enthalpy (kcal/mol) |
| --- | --- | --- |
| C-C | [C]#N + [c]1ccc(N2CC2)cc1 | 135.4 |
| C-N | N#Cc1cc[c]cc1 + C1C[N]1 | 96.1 |
| C-H | N#Cc1[c]cc(N2CC2)cc1 + [H] | 114.3 |
| C-H | N#Cc1c[c]c(N2CC2)cc1 + [H] | 114.3 |
| C-H | N#Cc1ccc(N2[CH]C2)cc1 + [H] | 105.1 |

**CCc1ccccc1C=O**

| bond | radicals formed | bond dissociation enthalpy (kcal/mol) |
| --- | --- | --- |
| C-C | [CH3] + [CH2]c1ccccc1C=O | 77.0 |
| C-C | [CH2]C + O=Cc1[c]cccc1 | 101.9 |
| C-C | CCc1[c]cccc1 + [CH]=O | 97.9 |
| C-H | [CH2]Cc1ccccc1C=O + [H] | 101.8 |
| C-H | C[CH]c1ccccc1C=O + [H] | 87.0 |
| C-H | CCc1[c]cccc1C=O + [H] | 112.7 |
| C-H | CCc1c[c]ccc1C=O + [H] | 112.6 |
| C-H | CCc1cc[c]cc1C=O + [H] | 113.3 |
| C-H | CCc1ccc[c]c1C=O + [H] | 113.0 |
| C-H | CCc1ccccc1[C]=O + [H] | 89.8 |

**COc1cc(N(C)C)oc1Cc1ccccc1**

| bond | radicals formed | bond dissociation enthalpy (kcal/mol) |
| --- | --- | --- |
| C-O | [CH3] + CN(C)c1cc([O])c(Cc2ccccc2)o1 | 50.6 |
| C-O | C[O] + CN(C)c1c[c]c(Cc2ccccc2)o1 | 103.4 |
| C-N | COc1c[c]oc1Cc1ccccc1 + C[N]C | 104.3 |
| C-N | C[N]c1cc(OC)c(Cc2ccccc2)o1 + [CH3] | 58.0 |
| C-C | COc1[c]oc(N(C)C)c1 + [CH2]c1ccccc1 | 91.9 |
| C-C | [CH2]c1oc(N(C)C)cc1OC + [c]1ccccc1 | 83.9 |
| C-H | [CH2]Oc1cc(N(C)C)oc1Cc1ccccc1 + [H] | 96.7 |
| C-H | COc1[c]c(N(C)C)oc1Cc1ccccc1 + [H] | 111.1 |
| C-H | [CH2]N(C)c1cc(OC)c(Cc2ccccc2)o1 + [H] | 92.0 |
| C-H | COc1cc(N(C)C)oc1[CH]c1ccccc1 + [H] | 74.9 |
| C-H | COc1cc(N(C)C)oc1Cc1[c]cccc1 + [H] | 112.5 |
| C-H | COc1cc(N(C)C)oc1Cc1c[c]ccc1 + [H] | 112.2 |
| C-H | COc1cc(N(C)C)oc1Cc1cc[c]cc1 + [H] | 112.7 |

**CC(C)(C)CC(=O)OCS**

| bond | radicals formed | bond dissociation enthalpy (kcal/mol) |
| --- | --- | --- |
| C-C | [CH3] + C[C](C)CC(=O)OCS | 87.5 |
| C-C | C[C](C)C + [CH2]C(=O)OCS | 83.3 |
| C-C | [CH2]C(C)(C)C + O=[C]OCS | 95.0 |
| C-O | CC(C)(C)C[C]=O + [O]CS | 99.2 |
| C-O | CC(C)(C)CC([O])=O + [CH2]S | 82.9 |
| C-S | [CH2]OC(=O)CC(C)(C)C + [SH] | 74.8 |
| C-H | [CH2]C(C)(C)CC(=O)OCS + [H] | 102.8 |
| C-H | CC(C)(C)[CH]C(=O)OCS + [H] | 94.9 |
| C-H | CC(C)(C)CC(=O)O[CH]S + [H] | 97.0 |
| S-H | CC(C)(C)CC(=O)OC[S] + [H] | 87.7 |